Distorted molecules, calculated positions (Å) and forces (eV/Å, ±0.009). Atoms in the order of the SMILES, hydrogens last

# CO[C@@H]1C[C@@H]1[S@@](C)=O

Energy above the relaxed shape: 9.519 eV

atom,x (Å),y (Å),z (Å),Fx (eV/Å),Fy (eV/Å),Fz (eV/Å)
C1,1.277,-1.991,1.375,-1.633,1.474,0.847
O2,-0.233,-1.563,1.402,3.190,3.052,-0.074
C3,-0.263,0.065,1.560,-15.161,-19.727,-42.390
C4,-1.415,0.509,0.788,-3.901,-1.842,0.108
C5,-0.157,0.848,0.220,0.811,-2.008,-1.248
S6,0.206,-0.017,-1.439,1.334,-3.114,3.093
C7,-0.457,1.123,-2.519,1.270,4.730,12.530
O8,1.700,-0.049,-1.535,-0.782,0.506,-0.461
H9,1.892,-1.488,0.568,-1.112,-0.505,0.650
H10,1.230,-3.095,1.218,0.266,1.017,0.561
H11,1.633,-1.579,2.386,-0.046,-1.360,-1.391
H12,-0.014,0.290,2.182,15.309,14.414,39.068
H13,-2.047,1.017,1.410,-1.227,2.919,0.935
H14,-2.220,-0.139,0.241,2.401,0.220,0.813
H15,0.297,1.766,0.246,0.885,2.301,0.066
H16,0.165,1.968,-2.279,0.022,0.967,-0.426
H17,-1.404,1.317,-2.179,-2.488,0.490,0.618
H18,-0.408,0.939,-3.371,0.861,-3.533,-13.296

Bond to hydrogen, length, relaxed length, force on H away from its neighbour:
C1–H9 1.132 1.091 -1.291
C1–H10 1.116 1.085 -1.096
C1–H11 1.148 1.092 -1.727
C3–H12 0.707 1.087 44.365
C4–H13 1.022 1.078 2.779
C4–H14 1.169 1.081 -2.155
C5–H15 1.024 1.083 2.456
C7–H16 1.076 1.088 0.677
C7–H17 1.025 1.089 2.597
C7–H18 0.873 1.087 13.769

# CC#Cc1cccnc1S(C)(=O)=O

Energy above the relaxed shape: 0.294 eV

atom,x (Å),y (Å),z (Å),Fx (eV/Å),Fy (eV/Å),Fz (eV/Å)
C1,0.995,-2.626,-2.929,-0.018,-0.016,-0.024
C2,0.694,-1.417,-2.178,-0.012,0.048,0.024
C3,0.436,-0.439,-1.518,0.000,-0.197,0.068
C4,0.126,0.690,-0.710,0.256,1.024,-1.314
C5,0.169,1.998,-1.311,-1.709,-0.862,6.837
C6,-0.161,3.058,-0.405,0.470,-0.660,-1.599
C7,-0.488,2.813,0.921,0.082,-0.235,-0.230
N8,-0.516,1.583,1.444,-0.015,0.010,0.041
C9,-0.218,0.570,0.646,0.020,0.256,-0.161
S10,-0.275,-1.058,1.398,-0.053,-0.028,-0.083
C11,-0.736,-0.722,3.066,0.019,0.044,-0.009
O12,1.055,-1.590,1.396,0.023,-0.013,0.011
O13,-1.338,-1.791,0.775,0.038,0.021,0.034
H14,0.306,-2.741,-3.764,0.017,0.002,0.011
H15,0.903,-3.496,-2.283,0.001,-0.003,0.006
H16,2.010,-2.593,-3.321,0.007,0.000,-0.008
H17,0.408,2.133,-2.266,0.916,0.515,-3.665
H18,-0.151,4.069,-0.784,-0.039,0.118,0.111
H19,-0.737,3.622,1.594,0.016,0.009,-0.052
H20,0.019,-0.100,3.535,-0.015,-0.009,-0.007
H21,-0.771,-1.708,3.524,0.001,-0.024,0.007
H22,-1.709,-0.247,3.087,-0.002,0.003,0.002

Bond to hydrogen, length, relaxed length, force on H away from its neighbour:
C1–H14 1.089 1.089 -0.019
C1–H15 1.088 1.088 0.006
C1–H16 1.089 1.089 0.009
C5–H17 0.994 1.080 3.813
C6–H18 1.080 1.080 0.071
C7–H19 1.081 1.081 -0.029
C11–H20 1.085 1.085 -0.019
C11–H21 1.088 1.088 0.025
C11–H22 1.083 1.083 0.003

# OB(O)/C=C\[C@@H](O)C(F)F

Energy above the relaxed shape: 0.481 eV

atom,x (Å),y (Å),z (Å),Fx (eV/Å),Fy (eV/Å),Fz (eV/Å)
O1,0.004,2.048,-1.116,-1.345,0.157,-3.337
B2,-0.838,1.109,-1.684,0.437,0.271,0.392
O3,-1.361,1.250,-2.953,1.591,2.769,-0.243
C4,-1.235,-0.215,-0.943,-0.706,0.258,-1.137
C5,-0.560,-0.870,-0.017,0.597,0.424,1.260
C6,0.684,-0.309,0.639,2.071,-1.587,-0.283
O7,0.584,0.932,1.267,-0.923,0.739,0.446
C8,1.282,-1.246,1.719,-3.247,-2.127,-2.580
F9,1.506,-2.487,1.114,0.083,0.984,0.631
F10,0.327,-1.473,2.676,0.578,0.302,-0.080
H11,0.290,1.892,-0.251,0.465,-0.552,2.128
H12,-0.995,2.130,-3.350,-1.083,-2.412,1.000
H13,-2.115,-0.722,-1.327,-0.042,0.038,0.030
H14,-0.935,-1.790,0.378,-0.002,-0.487,0.118
H15,1.495,-0.223,-0.135,-0.696,0.116,0.620
H16,-0.185,0.857,1.854,0.282,0.317,-0.117
H17,2.159,-0.911,2.132,1.941,0.789,1.150

Bond to hydrogen, length, relaxed length, force on H away from its neighbour:
O1–H11 0.924 0.967 2.228
O3–H12 1.032 0.960 -2.824
C4–H13 1.086 1.085 0.006
C5–H14 1.069 1.083 0.463
C6–H15 1.124 1.090 -0.920
O7–H16 0.970 0.963 -0.319
C8–H17 1.026 1.088 2.381